**Electron affinities of radicals, computed (gas phase, 298.15 K, from a machine-learned potential, ±0.5 kcal/mol)**

radical,anion,electron affinity (kcal/mol)
[C]#CC(N)C(=O)OCN,[C-]#CC(N)C(=O)OCN,76.3
C#C[C](N)C(=O)OCN,C#C[C-](N)C(=O)OCN,33.1
C#CC([NH])C(=O)OCN,C#CC([NH-])C(=O)OCN,41.3
[C]#CC(N)C(=O)OCN(C)C,[C-]#CC(N)C(=O)OCN(C)C,80.9
C#C[C](N)C(=O)OCN(C)C,C#C[C-](N)C(=O)OCN(C)C,34.6
C#CC([NH])C(=O)OCN(C)C,C#CC([NH-])C(=O)OCN(C)C,38.3
[C]#CC(N)C(=O)OCS(C)(=O)=O,[C-]#CC(N)C(=O)OCS(C)(=O)=O,89.5
C#C[C](N)C(=O)OCS(C)(=O)=O,C#C[C-](N)C(=O)OCS(C)(=O)=O,46.6
C#CC([NH])C(=O)OCS(C)(=O)=O,C#CC([NH-])C(=O)OCS(C)(=O)=O,52.9
C#CC(N)C(=O)O[CH]S(C)(=O)=O,C#CC(N)C(=O)O[CH-]S(C)(=O)=O,55.6
C#CC(N)C(=O)OCS([CH2])(=O)=O,C#CC(N)C(=O)OCS([CH2-])(=O)=O,60.0
[C]#CC(N)C(=O)OCSC,[C-]#CC(N)C(=O)OCSC,81.3
C#C[C](N)C(=O)OCSC,C#C[C-](N)C(=O)OCSC,38.4
C#CC([NH])C(=O)OCSC,C#CC([NH-])C(=O)OCSC,42.3
[C]#CC(N)C(=O)OC[N+](=O)[O-],[C-]#CC(N)C(=O)OC[N+](=O)[O-],85.1
C#C[C](N)C(=O)OC[N+](=O)[O-],C#C[C-](N)C(=O)OC[N+](=O)[O-],47.1
C#CC([NH])C(=O)OC[N+](=O)[O-],C#CC([NH-])C(=O)OC[N+](=O)[O-],46.7
[C]#CC(N)C(=O)OCc1ccccc1,[C-]#CC(N)C(=O)OCc1ccccc1,76.4
C#C[C](N)C(=O)OCc1ccccc1,C#C[C-](N)C(=O)OCc1ccccc1,35.0
C#CC([NH])C(=O)OCc1ccccc1,C#CC([NH-])C(=O)OCc1ccccc1,40.2